# Isomers, calculated (gas phase, 298.15 K, machine-learned potential, ±1.1 kJ/mol)

## C5H11N2OP

| isomer | ΔH relative to the lowest isomer listed (kJ/mol) |
| --- | --- |
| CP(C)/C=N/C(=O)CN | 115 |
| CP(C)[C@@H]1C(=O)N[C@H]1N | 72 |
| C=CNC(=O)NP(C)C | 0 |

## C12H15F2N3

| isomer | ΔH relative to the lowest isomer listed (kJ/mol) |
| --- | --- |
| FC(F)[C@@H](/C=C\[C@@H]1CCNC1)c1ncccn1 | 4 |
| FC(F)[C@@H](/C=C\[C@H]1CCNC1)c1ncccn1 | 3 |
| FC(F)[C@@H](/C=C/[C@@H]1CCNC1)c1ncccn1 | 0 |
| FC(F)[C@@H](/C=C/[C@H]1CCNC1)c1ncccn1 | 0 |

## C12H25N2OP

| isomer | ΔH relative to the lowest isomer listed (kJ/mol) |
| --- | --- |
| CP(C)[C@@]12CCCC[C@@H]1CN[C@@H](O)NCC2 | 21 |
| CP(C)[C@@]12CCCC[C@H]1CN[C@@H](O)NCC2 | 13 |
| CP(C)[C@@]12CCCC[C@H]1CN[C@H](O)NCC2 | 9 |
| CP(C)[C@@]12CCCC[C@@H]1CN[C@H](O)NCC2 | 0 |